## Geometry and vibrations, computed (gas phase, Å, at the energy minimum)

### O=[N+]([O-])c1ccccc1O, C6H5NO3

15
C6H5NO3
H 2.6834 0.4277 -0.0684
C -0.5578 -0.4836 -0.1728
O -2.6358 -1.4348 -0.4265
O -0.9277 -2.5619 -1.1116
O 1.4591 -1.6137 -0.9161
H 1.6659 2.4237 0.9820
C -1.1427 0.6382 0.4190
N -1.4382 -1.5570 -0.5941
C -0.3495 1.6853 0.8352
C 1.0360 1.6076 0.6581
C 0.8302 -0.5756 -0.3574
H 0.7729 -2.2652 -1.1495
C 1.6154 0.5001 0.0737
H -0.7966 2.5541 1.2927
H -2.2145 0.6552 0.5357

Harmonic vibrations (cm^-1): 70, 148, 249, 295, 382, 429, 434, 540, 550, 570, 679, 704, 749, 763, 798, 836, 879, 885, 980, 1005, 1051, 1106, 1160, 1180, 1241, 1290, 1345, 1366, 1414, 1500, 1520, 1593, 1641, 1674, 3196, 3214, 3219, 3236, 3552
Zero-point energy: 67.8 kcal/mol
Entropy at 298.15 K (vibrations below 60 cm^-1 counted as 60): 362.9 J/(mol K)
Rotational constants (GHz): 2.384, 1.286, 0.835

### OCc1ccccc1Br, C7H7BrO

16
C7H7BrO
H 0.1926 2.9335 -0.9477
C -0.2217 0.8342 -0.9199
C 0.8603 0.8146 1.6138
C -0.1697 -0.3740 -0.2278
H -0.8740 -3.5009 -0.3331
C 0.7980 2.0057 0.9018
O -0.5078 -2.7106 0.0650
Br -0.9692 0.8850 -2.6615
H 1.1687 2.9239 1.3340
C 0.2527 2.0191 -0.3767
H 1.2811 0.8000 2.6088
H -0.1686 -1.8265 -1.7835
C 0.3809 -0.3633 1.0522
H 0.4254 -1.2926 1.5991
C -0.6947 -1.6399 -0.8426
H -1.7541 -1.5083 -1.0817

Harmonic vibrations (cm^-1): 91, 144, 164, 214, 248, 265, 327, 437, 462, 506, 590, 680, 708, 763, 804, 881, 964, 1003, 1044, 1044, 1064, 1091, 1146, 1176, 1207, 1237, 1274, 1304, 1326, 1454, 1476, 1507, 1516, 1617, 1645, 3009, 3045, 3189, 3203, 3214, 3224, 3867
Zero-point energy: 77.4 kcal/mol
Entropy at 298.15 K (vibrations below 60 cm^-1 counted as 60): 386.0 J/(mol K)
Rotational constants (GHz): 1.506, 0.928, 0.576